Computed geometry and vibrations (isolated molecules, Å, at the energy minimum)

CP(C)COC(=N)CC#N, C6H11N2OP

21
CP(C)COC(=N)CC#N
C 1.494 -1.053 1.944
P 1.678 -1.340 0.140
C 1.208 -3.114 0.066
C 0.046 -0.679 -0.407
O 0.128 0.754 -0.361
C -0.975 1.408 -0.760
N -2.017 0.811 -1.150
C -0.709 2.895 -0.652
C -1.867 3.693 -1.038
N -2.805 4.292 -1.347
H 0.558 -1.461 2.327
H 1.525 0.018 2.142
H 2.327 -1.516 2.473
H 0.261 -3.312 0.571
H 1.989 -3.705 0.541
H 1.133 -3.434 -0.973
H -0.174 -1.000 -1.426
H -0.773 -1.013 0.235
H -2.741 1.473 -1.411
H 0.140 3.149 -1.286
H -0.426 3.132 0.373

Harmonic vibrations (cm^-1): 34, 47, 71, 84, 142, 165, 184, 194, 221, 253, 282, 317, 350, 411, 480, 549, 666, 694, 731, 771, 811, 839, 874, 895, 939, 955, 963, 967, 970, 1030, 1127, 1231, 1243, 1288, 1316, 1319, 1336, 1419, 1461, 1467, 1468, 1478, 1481, 1489, 1724, 2307, 3026, 3029, 3035, 3074, 3095, 3116, 3116, 3119, 3130, 3131, 3518
Zero-point energy: 105.0 kcal/mol
Entropy at 298.15 K (vibrations below 60 cm^-1 counted as 60): 464.5 J/(mol K)
Rotational constants (GHz): 3.548, 0.425, 0.401

CP(C)COC(=N)CC1CCC1, C9H18NOP

30
CP(C)COC(=N)CC1CCC1
C 1.094 -0.686 -2.624
P -0.428 0.007 -3.380
C -1.612 -1.339 -2.988
C -0.880 1.217 -2.072
O -0.936 0.591 -0.785
C -1.029 1.418 0.276
N -1.083 2.677 0.121
C -1.036 0.632 1.558
C 0.158 -0.299 1.661
C 1.577 0.312 1.649
C 1.991 -0.763 2.677
C 0.496 -0.931 3.029
H 1.884 0.064 -2.647
H 1.427 -1.540 -3.213
H 0.928 -1.002 -1.594
H -2.623 -1.015 -3.234
H -1.379 -2.206 -3.605
H -1.572 -1.622 -1.937
H -0.144 2.022 -2.055
H -1.846 1.670 -2.300
H -1.140 3.130 1.027
H -1.963 0.056 1.609
H -1.033 1.335 2.392
H 0.089 -1.076 0.899
H 2.105 0.356 0.699
H 1.571 1.306 2.100
H 2.672 -0.473 3.473
H 2.380 -1.651 2.181
H 0.210 -0.262 3.842
H 0.121 -1.930 3.240

Harmonic vibrations (cm^-1): 17, 35, 50, 69, 86, 134, 166, 176, 192, 198, 234, 261, 271, 305, 367, 393, 456, 564, 625, 676, 692, 728, 772, 773, 782, 802, 839, 860, 884, 902, 917, 936, 938, 951, 970, 971, 989, 1029, 1067, 1114, 1129, 1142, 1201, 1218, 1256, 1258, 1263, 1270, 1276, 1294, 1309, 1313, 1329, 1331, 1392, 1416, 1465, 1471, 1472, 1476, 1482, 1483, 1485, 1491, 1518, 1702, 3033, 3036, 3037, 3049, 3050, 3053, 3069, 3069, 3092, 3101, 3114, 3117, 3124, 3125, 3126, 3130, 3134, 3526
Zero-point energy: 163.9 kcal/mol
Entropy at 298.15 K (vibrations below 60 cm^-1 counted as 60): 506.7 J/(mol K)
Rotational constants (GHz): 1.208, 0.440, 0.379

CP(C)COC(=N)CCC#N, C7H13N2OP

24
CP(C)COC(=N)CCC#N
C -2.577 0.237 0.424
P -1.727 0.088 2.039
C -1.100 1.801 2.238
C -0.174 -0.737 1.490
O 0.451 -0.033 0.414
C 1.540 -0.608 -0.149
N 2.135 -1.676 0.184
C 1.988 0.173 -1.352
C 1.512 -0.504 -2.643
C 0.052 -0.580 -2.717
N -1.103 -0.633 -2.748
H -2.863 -0.752 0.068
H -1.955 0.711 -0.333
H -3.488 0.819 0.563
H -0.594 2.156 1.342
H -0.414 1.846 3.083
H -1.943 2.456 2.457
H -0.422 -1.753 1.170
H 0.511 -0.800 2.340
H 1.711 -2.127 0.989
H 1.602 1.188 -1.295
H 3.075 0.200 -1.363
H 1.912 -1.516 -2.689
H 1.872 0.043 -3.513

Harmonic vibrations (cm^-1): 21, 45, 63, 70, 115, 150, 174, 191, 193, 230, 258, 270, 285, 348, 371, 452, 533, 574, 682, 700, 732, 763, 788, 834, 838, 864, 871, 913, 952, 958, 970, 1022, 1030, 1072, 1120, 1203, 1251, 1259, 1310, 1318, 1330, 1343, 1362, 1414, 1463, 1469, 1471, 1480, 1480, 1483, 1491, 1714, 2297, 3014, 3036, 3041, 3070, 3072, 3086, 3123, 3126, 3128, 3131, 3139, 3148, 3515
Zero-point energy: 123.3 kcal/mol
Entropy at 298.15 K (vibrations below 60 cm^-1 counted as 60): 487.1 J/(mol K)
Rotational constants (GHz): 1.392, 0.599, 0.489

CP(C)COC(=N)COC(F)(F)F, C6H11F3NO2P

24
CP(C)COC(=N)COC(F)(F)F
C 0.632 -3.112 -0.992
P 1.430 -1.804 -2.002
C -0.039 -1.152 -2.887
C 1.624 -0.498 -0.725
O 0.397 -0.263 -0.014
C 0.437 0.715 0.905
N 1.466 1.408 1.136
C -0.912 0.790 1.577
O -0.934 1.833 2.551
C -1.652 2.914 2.211
F -2.954 2.639 2.087
F -1.261 3.440 1.046
F -1.504 3.821 3.155
H -0.254 -2.745 -0.477
H 1.343 -3.491 -0.259
H 0.351 -3.937 -1.645
H -0.376 -1.897 -3.606
H 0.239 -0.256 -3.442
H -0.855 -0.916 -2.206
H 1.949 0.430 -1.197
H 2.400 -0.788 -0.015
H 1.268 2.080 1.870
H -1.689 0.931 0.829
H -1.106 -0.142 2.101

Harmonic vibrations (cm^-1): 18, 25, 49, 56, 67, 106, 153, 185, 191, 203, 248, 259, 264, 287, 310, 414, 448, 501, 539, 609, 623, 674, 677, 695, 729, 775, 778, 840, 874, 886, 908, 940, 956, 972, 1001, 1045, 1112, 1127, 1202, 1239, 1259, 1300, 1315, 1316, 1326, 1337, 1371, 1448, 1465, 1472, 1473, 1483, 1486, 1501, 1734, 3036, 3037, 3054, 3087, 3105, 3127, 3127, 3128, 3129, 3143, 3522
Zero-point energy: 112.6 kcal/mol
Entropy at 298.15 K (vibrations below 60 cm^-1 counted as 60): 519.2 J/(mol K)
Rotational constants (GHz): 1.713, 0.252, 0.246